**Enthalpies of homolysis, calculated (isolated molecules, 298.15 K, some bonds left out, ±2 kJ/mol)**

OCC1CCCC(F)N1

| bond | radicals formed | enthalpy of homolysis (kJ/mol) |
| --- | --- | --- |
| C-C | [CH2]O + FC1CCC[CH]N1 | 347.2 |
| C-H | OC[C]1CCCC(F)N1 + hydrogen atom, [H] | 391.7 |
| C-H | O[CH]C1CCCC(F)N1 + hydrogen atom, [H] | 394.7 |
| C-O | hydroxyl radical, [OH] + [CH2]C1CCCC(F)N1 | 400.4 |
| C-H | OCC1CCC[C](F)N1 + hydrogen atom, [H] | 408.6 |
| N-H | OCC1CCCC(F)[N]1 + hydrogen atom, [H] | 411.4 |
| C-H | OCC1C[CH]CC(F)N1 + hydrogen atom, [H] | 417.4 |
| C-H | OCC1CC[CH]C(F)N1 + hydrogen atom, [H] | 421.6 |
| O-H | [O]CC1CCCC(F)N1 + hydrogen atom, [H] | 441.1 |
| C-F | OCC1CCC[CH]N1 + fluorine atom, [F] | 480.5 |

CC(=O)NC=C[N+](=O)[O-]

| bond | radicals formed | enthalpy of homolysis (kJ/mol) |
| --- | --- | --- |
| C-N | [CH]=CNC(C)=O + O=[N+][O-] | 323.7 |
| C-N | acetyl radical, C[C]=O + [NH]C=C[N+](=O)[O-] | 372.1 |
| C-C | methyl radical, [CH3] + O=[C]NC=C[N+](=O)[O-] | 384.5 |
| C-H | [CH2]C(=O)NC=C[N+](=O)[O-] + hydrogen atom, [H] | 409.0 |
| N-H | CC(=O)[N]C=C[N+](=O)[O-] + hydrogen atom, [H] | 431.9 |
| C-N | CC([NH])=O + [CH]=C[N+](=O)[O-] | 493.1 |
| C-H | CC(=O)NC=[C][N+](=O)[O-] + hydrogen atom, [H] | 499.1 |